## Isomers, calculated (gas phase, 298.15 K)

### C9H6F3N5OS2 (±1.3 kJ/mol)

isomer: enthalpy above the lowest of these (kJ/mol)
CSc1cnc(/C=N\c2nnsc2OC(F)(F)F)nc1: 9.4
CSc1cnc(/C=N/c2nnsc2OC(F)(F)F)nc1: 0.0

### C17H28N2O2 (±4 kJ/mol)

CCO[C@]12CC[C@H](/C=C/C3CCCC3)[C@H]1N(/C=N/O)CC2: 184.5
CC[C@](C)(CCCc1cnccn1)[C@H]1C[C@@H](O)[C@@H]1CCO: 43.2
N#C[C@]12CCCC[C@H](CCO)[C@H]1[C@@H]1C[C@@H]1NCC[C@@H]2CO: 123.7
C=C[C@H]1CCC[C@H](C(=O)N[C@H]2CC[C@H]3OCCC[C@@H]32)NC1: 0.0
c1c[nH]c(OC[C@H]2C[C@@H](OCC3CCCCC3)CCN2)c1: 39.2

### C13H19F2N3O4S (±1.4 kJ/mol)

CO[C@H]1C[C@](S)(Oc2ccc(N(C)C)nc2)[C@H](C(F)(F)NO)O1: 3.9
CO[C@H]1C[C@@](S)(Oc2ccc(N(C)C)nc2)[C@@H](C(F)(F)NO)O1: 1.0
CO[C@H]1C[C@](S)(Oc2ccc(N(C)C)nc2)[C@@H](C(F)(F)NO)O1: 3.6
CO[C@H]1C[C@@](S)(Oc2ccc(N(C)C)nc2)[C@H](C(F)(F)NO)O1: 0.0

### C8H13F (±0.8 kJ/mol)

C=C[C@H](C)C[C@H](F)C=C: 0.0
C=C[C@H](C)C[C@@H](F)C=C: 3.7

### C9H11ClN2O2 (±1 kJ/mol)

CCc1nccc(CCl)c1O/C=N/O: 1.9
CCc1nccc(CCl)c1O/C=N\O: 0.0

### C12H26N2OSi (±3 kJ/mol)

C[Si](C)(C)NC[C@H]1CCC[C@H](C(N)=O)CC1: 0.0
C[C@H]1CCC[C@H]([Si](C)(C)CO)[C@H]2NCN[C@@H]21: 187.0
CC(C)(C)N1CCCN(C=O)[C@H]1[Si](C)(C)C: 137.2
C[Si](C)(C)[C@H]1CCC[C@@H](N)C[C@H](C(N)=O)C1: 65.7

### C11H18N4 (±1 kJ/mol)

C#C[C@H]([C@H](C)CCN)N(C)c1ccn[nH]1: 15.9
C#C[C@H]([C@@H](C)CCN)N(C)c1ccn[nH]1: 0.0

### C12H17N5O (±1.2 kJ/mol)

O=C(N[C@H]1CC[C@@H]2NCN[C@H]2C1)c1cnccn1: 5.2
O=C(N[C@H]1CC[C@H]2NCN[C@H]2C1)c1cnccn1: 10.7
O=C(N[C@H]1CC[C@@H]2NCN[C@@H]2C1)c1cnccn1: 0.0
O=C(N[C@H]1CC[C@H]2NCN[C@@H]2C1)c1cnccn1: 8.0